Calculated isomers (gas phase, 298.15 K, from a machine-learned potential, ±0.01 eV)

C9H19NO2S

isomer: ΔH relative to the lowest isomer listed (eV)
CN(C)[C@H]1CCCC[C@H]1S(C)(=O)=O: 0.208
CN(C)[C@H]1CCCC[C@@H]1S(C)(=O)=O: 0.000

C5H10N2O2

CON1C[C@H](N)CC1=O: 2.086
NN[C@H](C(=O)O)C1CC1: 1.765
NC[C@H]1CC(=O)N(O)C1: 1.623
CO[C@H]1C(=O)N[C@H]1CN: 1.412
N[C@H]1CCN(O)C(=O)C1: 1.403
CO[C@H]1CC(=O)N(N)C1: 1.397
COC[C@H]1NC(=O)[C@H]1N: 1.356
NC[C@H]1NC(=O)[C@H]1CO: 0.865
NN1CC[C@H](O)CC1=O: 0.857
NC(=O)[C@H]1C[C@@H](N)CO1: 0.180
NCN1C[C@H](O)CC1=O: 0.168
NC(=O)[C@H]1CO[C@@H](N)C1: 0.000

C11H22N2

C1CC[C@H]2CCNCC[C@H]2CNC1: 0.014
C1CC[C@H]2CCNCC[C@@H]2CNC1: 0.000